## Geometry (calculated, gas phase, Å, at the energy minimum)

14
C4H5N3O2
N -0.2755 0.0880 1.0056
O -1.2390 -0.6244 -0.9495
H 0.8272 0.7895 2.5939
C -0.1965 -0.1285 -0.3049
N 1.9638 0.8808 0.8888
H 2.8055 0.6341 -2.0280
O 2.9964 0.8763 -1.1142
C 1.8983 0.6098 -0.4155
C -2.4042 -0.9030 -0.1658
H -2.1830 -1.6485 0.5929
H -2.7656 0.0012 0.3154
C 0.8417 0.5937 1.5299
N 0.8640 0.1104 -1.0749
H -3.1331 -1.2795 -0.8736
SMILES: COc1ncnc(O)n1